Calculated positions (Å), relaxed positions (Å), forces (eV/Å, ±0.009) and work on the way back, half of force times distance (eV), a distorted molecule. Atoms in the order of the SMILES, hydrogens last

C=C(C)C(=O)CC(F)(F)F

17
positions, relaxed positions, forces, work
C -1.552 -1.263 0.627 -1.517 -1.225 0.553 3.087 2.393 -1.802 0.166
C -0.638 -1.038 -0.329 -0.573 -1.055 -0.380 0.037 -2.126 -2.449 0.082
C -0.380 -2.031 -1.501 -0.378 -1.990 -1.533 4.152 3.796 -0.679 0.093
C 0.191 0.128 -0.387 0.368 0.099 -0.332 7.172 2.357 -0.397 0.590
O 1.242 0.200 -1.186 1.219 0.233 -1.183 -4.889 -0.405 2.613 0.053
C 0.235 1.238 0.834 0.228 1.094 0.811 -1.975 -9.808 0.061 0.712
C 1.201 2.211 0.755 1.231 2.217 0.768 2.802 -0.032 4.533 0.071
F 0.952 2.883 1.915 1.026 3.038 1.813 0.410 1.643 0.558 0.114
F 2.478 1.791 0.928 2.486 1.783 0.856 -0.451 0.235 -1.044 0.035
F 1.026 2.966 -0.207 1.122 2.957 -0.334 0.562 3.178 -3.784 0.253
H -2.162 -2.050 0.552 -2.194 -2.066 0.508 -2.224 -2.777 0.376 0.050
H -1.517 -0.507 1.326 -1.643 -0.541 1.379 -0.979 0.992 1.956 0.097
H 0.705 -2.403 -1.658 0.627 -2.409 -1.517 -1.683 0.496 1.139 0.144
H -1.032 -2.764 -1.506 -1.104 -2.798 -1.496 -3.004 -3.867 0.404 0.176
H -0.489 -1.562 -2.487 -0.479 -1.457 -2.477 -0.285 0.500 0.362 0.027
H -0.725 1.593 0.747 -0.765 1.540 0.797 -2.082 1.482 0.717 0.020
H 0.405 0.558 1.845 0.347 0.586 1.767 -0.651 1.944 -2.565 0.146

Sum of the work: 2.829 eV. Energy above the relaxed shape: 2.822 eV